## Electron affinities of radicals, calculated (gas phase, 298.15 K, ±0.02 eV)

{"radical": "[CH2]C(=O)CC(=O)N(C)CCN", "anion": "[CH2-]C(=O)CC(=O)N(C)CCN", "electron_affinity_ev": 2.376}
{"radical": "CC(=O)[CH]C(=O)N(C)CCN", "anion": "CC(=O)[CH-]C(=O)N(C)CCN", "electron_affinity_ev": 2.585}
{"radical": "CC(=O)CC(=O)N(C)CC[NH]", "anion": "CC(=O)CC(=O)N(C)CC[NH-]", "electron_affinity_ev": 1.625}